Conformers, calculated (gas phase, atoms numbered as in the SMILES, hydrogens last, ±0.1 kcal/mol):

**CN(C1(/C=C\F)CC1)[C@@]1(C(C)(C)C)NCC[C@@]1(C#N)B(O)O**

| conformer | shape | energy above the lowest (kcal/mol) |
| --- | --- | --- |
| 1 | C1-N2-C3-C4 -61°; N2-C3-C4-C5 -131°; C1-N2-C9-C10 79°; N2-C9-C10-C11 -159°; C16-C17-B20-O21 61°; hydrogen bond O21-H···N14 1.90 Å | 0.00 |
| 2 | C1-N2-C3-C4 -74°; N2-C3-C4-C5 96°; C1-N2-C9-C10 38°; N2-C9-C10-C11 163°; C16-C17-B20-O21 52°; hydrogen bond O21-H···N2 2.10 Å | 4.11 |
| 3 | C1-N2-C3-C4 -66°; N2-C3-C4-C5 -120°; C1-N2-C9-C10 38°; N2-C9-C10-C11 -177°; C16-C17-B20-O21 18° | 6.36 |
| 4 | C1-N2-C3-C4 -63°; N2-C3-C4-C5 89°; C1-N2-C9-C10 -95°; N2-C9-C10-C11 179°; C16-C17-B20-O21 4° | 10.72 |

**CN(C1(/C=C\F)CC1)[C@@]1(C(C)(C)C)NCC[C@]1(C#N)B(O)O**

| conformer | shape | energy above the lowest (kcal/mol) |
| --- | --- | --- |
| 1 | C1-N2-C3-C4 54°; N2-C3-C4-C5 138°; C1-N2-C9-C10 87°; N2-C9-C10-C11 62°; C16-C17-B20-O21 122° | 0.00 |
| 2 | C1-N2-C3-C4 76°; N2-C3-C4-C5 118°; C1-N2-C9-C10 85°; N2-C9-C10-C11 -59°; C16-C17-B20-O21 155° | 1.40 |
| 3 | C1-N2-C3-C4 -80°; N2-C3-C4-C5 96°; C1-N2-C9-C10 54°; N2-C9-C10-C11 175°; C16-C17-B20-O21 153° | 4.44 |
| 4 | C1-N2-C3-C4 69°; N2-C3-C4-C5 116°; C1-N2-C9-C10 80°; N2-C9-C10-C11 -95°; C16-C17-B20-O21 174° | 7.42 |